## Calculated isomers (gas phase, 298.15 K)

### C17H25BrN2O3S (±0.3 kcal/mol)

{"isomer": "CC(=O)Nc1ncc(S(C)(=O)=O)cc1CCC[C@@H]1CCCC[C@@H]1Br", "delta_h_relative_to_the_lowest_isomer_listed_kcal_per_mol": 4.3}
{"isomer": "CC(=O)Nc1ncc(S(C)(=O)=O)cc1CCC[C@@H]1CCCC[C@H]1Br", "delta_h_relative_to_the_lowest_isomer_listed_kcal_per_mol": 0.0}

### C11H20F3O2P (±0.3 kcal/mol)

{"isomer": "CP(C)[C@@]1(CO)CCC[C@@](C)(OC(F)(F)F)C1", "delta_h_relative_to_the_lowest_isomer_listed_kcal_per_mol": 1.1}
{"isomer": "CP(C)[C@@]1(CO)CCC[C@](C)(OC(F)(F)F)C1", "delta_h_relative_to_the_lowest_isomer_listed_kcal_per_mol": 0.0}

### C9H16O (±0.2 kcal/mol)

{"isomer": "CC(=O)C/C=C\\CC(C)C", "delta_h_relative_to_the_lowest_isomer_listed_kcal_per_mol": 0.7}
{"isomer": "CC(=O)C/C=C/CC(C)C", "delta_h_relative_to_the_lowest_isomer_listed_kcal_per_mol": 0.0}

### C10H19NO2 (±0.2 kcal/mol)

{"isomer": "CC(=O)O[C@@H]1CCC[C@H](N(C)C)C1", "delta_h_relative_to_the_lowest_isomer_listed_kcal_per_mol": 0.8}
{"isomer": "CC(=O)O[C@@H]1CCC[C@@H](N(C)C)C1", "delta_h_relative_to_the_lowest_isomer_listed_kcal_per_mol": 0.0}

### C13H17N3O4 (±0.9 kcal/mol)

{"isomer": "NC(=O)[C@@H]1OCC[C@@H]1NC(=O)c1cc2c(o1)NCCC2", "delta_h_relative_to_the_lowest_isomer_listed_kcal_per_mol": 1.1}
{"isomer": "CC(=O)[C@]1(CO)C[C@H](NC(=O)c2cccnc2NO)C1", "delta_h_relative_to_the_lowest_isomer_listed_kcal_per_mol": 47.3}
{"isomer": "CC(=O)N(C(=O)OC1CCCC1)c1cncc(CO)n1", "delta_h_relative_to_the_lowest_isomer_listed_kcal_per_mol": 0.0}
{"isomer": "CC(=O)N(C(=O)NC1(C(C)=O)CCCC1)c1cnoc1", "delta_h_relative_to_the_lowest_isomer_listed_kcal_per_mol": 22.6}
{"isomer": "O=C(OCc1cnccn1)O[C@@H]1CC[C@H]2CNCO[C@@H]21", "delta_h_relative_to_the_lowest_isomer_listed_kcal_per_mol": 20.9}

### C7H14O (±0.18 kcal/mol)

{"isomer": "CC[C@@H]1C[C@@H]1COC", "delta_h_relative_to_the_lowest_isomer_listed_kcal_per_mol": 1.1}
{"isomer": "CC[C@@H]1C[C@H]1COC", "delta_h_relative_to_the_lowest_isomer_listed_kcal_per_mol": 0.0}

### C14H24ClN3O2 (±0.3 kcal/mol)

{"isomer": "O=C([C@@H]1C[C@H]2CCN[C@@H]2C[C@@H]1NO)[C@@H]1NCCC[C@@H]1Cl", "delta_h_relative_to_the_lowest_isomer_listed_kcal_per_mol": 3.4}
{"isomer": "O=C([C@@H]1C[C@@H]2CCN[C@H]2C[C@@H]1NO)[C@@H]1NCCC[C@@H]1Cl", "delta_h_relative_to_the_lowest_isomer_listed_kcal_per_mol": 3.5}
{"isomer": "O=C([C@@H]1C[C@H]2CCN[C@@H]2C[C@H]1NO)[C@@H]1NCCC[C@@H]1Cl", "delta_h_relative_to_the_lowest_isomer_listed_kcal_per_mol": 4.6}
{"isomer": "O=C([C@@H]1C[C@@H]2CCN[C@H]2C[C@H]1NO)[C@@H]1NCCC[C@@H]1Cl", "delta_h_relative_to_the_lowest_isomer_listed_kcal_per_mol": 0.0}

### C9H15NO3 (±0.2 kcal/mol)

{"isomer": "O=[N+]([O-])[C@@H]1CC[C@@H](O)C[C@@H]1C1CC1", "delta_h_relative_to_the_lowest_isomer_listed_kcal_per_mol": 1.6}
{"isomer": "O=[N+]([O-])[C@@H]1CC[C@@H](O)C[C@H]1C1CC1", "delta_h_relative_to_the_lowest_isomer_listed_kcal_per_mol": 0.0}
{"isomer": "O=[N+]([O-])[C@@H]1CC[C@H](O)C[C@H]1C1CC1", "delta_h_relative_to_the_lowest_isomer_listed_kcal_per_mol": 0.1}
{"isomer": "O=[N+]([O-])[C@@H]1CC[C@H](O)C[C@@H]1C1CC1", "delta_h_relative_to_the_lowest_isomer_listed_kcal_per_mol": 2.2}